# Computed conformers (isolated molecules, atoms numbered as in the SMILES, hydrogens last, ±0.004 eV)

## C#CCN(C=O)CO

| conformer | shape | energy above the lowest (eV) |
| --- | --- | --- |
| 1 | C2-C3-N4-C5 -132°; C3-N4-C5-O6 -164°; C3-N4-C7-O8 88°; N4-C7-O8-H15 72° | 0.000 |
| 2 | C2-C3-N4-C5 122°; C3-N4-C5-O6 4°; C3-N4-C7-O8 87°; N4-C7-O8-H15 -63° | 0.006 |
| 3 | C2-C3-N4-C5 115°; C3-N4-C5-O6 0°; C3-N4-C7-O8 -69°; N4-C7-O8-H15 -65° | 0.017 |
| 4 | C2-C3-N4-C5 -154°; C3-N4-C5-O6 7°; C3-N4-C7-O8 63°; N4-C7-O8-H15 -88° | 0.040 |
| 5 | C2-C3-N4-C5 -104°; C3-N4-C5-O6 171°; C3-N4-C7-O8 -104°; N4-C7-O8-H15 -67°; hydrogen bond O8-H···O6 2.25 Å | 0.041 |

## CN(C)[C@@H](CO)NC(=O)c1ccccc1

| conformer | shape | energy above the lowest (eV) |
| --- | --- | --- |
| 1 | C1-N2-C4-C5 -70°; N2-C4-C5-O6 -46°; C4-C5-O6-H25 27°; N2-C4-N7-C8 100°; C4-N7-C8-O9 -2°; hydrogen bond O6-H···N2 2.11 Å | 0.000 |
| 2 | C1-N2-C4-C5 -168°; N2-C4-C5-O6 57°; C4-C5-O6-H25 -44°; N2-C4-N7-C8 102°; C4-N7-C8-O9 -3°; hydrogen bond O6-H···N2 2.24 Å | 0.022 |
| 3 | C1-N2-C4-C5 78°; N2-C4-C5-O6 -148°; C4-C5-O6-H25 -61°; N2-C4-N7-C8 -178°; C4-N7-C8-O9 7°; hydrogen bond O6-H···O9 1.84 Å | 0.066 |
| 4 | C1-N2-C4-C5 -59°; N2-C4-C5-O6 90°; C4-C5-O6-H25 -80°; N2-C4-N7-C8 100°; C4-N7-C8-O9 -6° | 0.109 |

## CC(=O)Oc1cccc(NC(=O)CCl)c1

| conformer | shape | energy above the lowest (eV) |
| --- | --- | --- |
| 1 | C1-C2-O4-C5 179°; C2-O4-C5-C6 61°; C8-C9-N10-C11 -179°; C9-N10-C11-O12 0°; N10-C11-C13-Cl14 2° | 0.000 |
| 2 | C1-C2-O4-C5 -179°; C2-O4-C5-C6 66°; C8-C9-N10-C11 179°; C9-N10-C11-O12 0°; N10-C11-C13-Cl14 1° | 0.000 |
| 3 | C1-C2-O4-C5 -179°; C2-O4-C5-C6 130°; C8-C9-N10-C11 2°; C9-N10-C11-O12 0°; N10-C11-C13-Cl14 3° | 0.007 |
| 4 | C1-C2-O4-C5 -180°; C2-O4-C5-C6 63°; C8-C9-N10-C11 0°; C9-N10-C11-O12 0°; N10-C11-C13-Cl14 -3° | 0.017 |

## Cc1ccc(-c2ccc(C(C)C)s2)cc1

| conformer | shape | energy above the lowest (eV) |
| --- | --- | --- |
| 1 | C4-C5-C6-C7 152°; C8-C9-C10-C11 112° | 0.000 |
| 2 | C4-C5-C6-C7 154°; C8-C9-C10-C11 55° | 0.027 |

## O=C(CC(F)F)NCc1cccs1

| conformer | shape | energy above the lowest (eV) |
| --- | --- | --- |
| 1 | O1-C2-C3-C4 -55°; C2-C3-C4-F5 -68°; O1-C2-N7-C8 8°; C2-N7-C8-C9 84°; N7-C8-C9-C10 -78° | 0.000 |
| 2 | O1-C2-C3-C4 49°; C2-C3-C4-F5 -174°; O1-C2-N7-C8 5°; C2-N7-C8-C9 82°; N7-C8-C9-C10 -87° | 0.002 |
| 3 | O1-C2-C3-C4 94°; C2-C3-C4-F5 -174°; O1-C2-N7-C8 -9°; C2-N7-C8-C9 -83°; N7-C8-C9-C10 -108° | 0.002 |
| 4 | O1-C2-C3-C4 -56°; C2-C3-C4-F5 -69°; O1-C2-N7-C8 6°; C2-N7-C8-C9 119°; N7-C8-C9-C10 117° | 0.007 |
| 5 | O1-C2-C3-C4 -50°; C2-C3-C4-F5 -69°; O1-C2-N7-C8 0°; C2-N7-C8-C9 155°; N7-C8-C9-C10 111° | 0.014 |

## CC#CC/N=C(/Cc1ccc(C)cc1)OC

| conformer | shape | energy above the lowest (eV) |
| --- | --- | --- |
| 1 | C3-C4-N5-C6 79°; N5-C6-C7-C8 105°; C6-C7-C8-C9 149°; N5-C6-O15-C16 173° | 0.000 |
| 2 | C3-C4-N5-C6 77°; N5-C6-C7-C8 104°; C6-C7-C8-C9 -35°; N5-C6-O15-C16 175° | 0.002 |
| 3 | C3-C4-N5-C6 179°; N5-C6-C7-C8 104°; C6-C7-C8-C9 -43°; N5-C6-O15-C16 176° | 0.029 |
| 4 | C3-C4-N5-C6 -175°; N5-C6-C7-C8 106°; C6-C7-C8-C9 139°; N5-C6-O15-C16 171° | 0.030 |
| 5 | C3-C4-N5-C6 177°; N5-C6-C7-C8 103°; C6-C7-C8-C9 137°; N5-C6-O15-C16 175° | 0.030 |